# Calculated bonds broken and formed (gas phase, 298.15 K, bond dissociation enthalpies in kJ/mol, ±2 kJ/mol)

CC(C)(C)c1cccc(C(N)=O)n1 + [H][H] (hydrogen) → CC(C)(C)c1cccc(C=O)n1 + N (ammonia); broken C-N in CC(C)(C)c1cccc(C(N)=O)n1 437.5, H-H in [H][H] (hydrogen) 435.4; formed C-H in CC(C)(C)c1cccc(C=O)n1 390.0, N-H in N (ammonia) 448.6; ΔH 872.9 - 838.6 = 34.3 kJ/mol

CC(C)(C)c1cccc(CN)n1 + S (hydrogen sulfide) → NCS + CC(C)(C)c1ccccn1 (2-tert-butylpyridine); broken C-C in CC(C)(C)c1cccc(CN)n1 383.3, S-H in S (hydrogen sulfide) 380.5; formed C-S in NCS 288.9, C-H in CC(C)(C)c1ccccn1 (2-tert-butylpyridine) 445.5; ΔH 763.8 - 734.4 = 29.4 kJ/mol

CC(C)(C)c1cccc(F)n1 + O (water) → Oc1cccc(F)n1 + CC(C)C (isobutane); broken C-C in CC(C)(C)c1cccc(F)n1 409.6, O-H in O (water) 496.4; formed C-O in Oc1cccc(F)n1 484.8, C-H in CC(C)C (isobutane) 404.9; ΔH 906.0 - 889.7 = 16.3 kJ/mol

CC(C)(C)c1cccc(S)n1 + BrBr (bromine) → Br (hydrogen bromide) + CC(C)(C)c1cc(Br)cc(S)n1; broken H-C in CC(C)(C)c1cccc(S)n1 468.1, Br-Br in BrBr (bromine) 192.5; formed H-Br in Br (hydrogen bromide) 364.7, C-Br in CC(C)(C)c1cc(Br)cc(S)n1 340.1; ΔH 660.6 - 704.8 = -44.2 kJ/mol